Computed positions (Å) and forces (eV/Å, ±0.009), one bond to hydrogen stretched or pressed. Atoms in the order of the SMILES, hydrogens last

molecule,bond,relaxed length (Å),length (Å),"force on H, away from its neighbour (eV/Å)",energy above the relaxed shape (eV)
C=CO[C@H](/C=C/C(=C)C)[C@H]1CO1,C1–H14,1.077,1.185,-2.841,0.169
O=[N+]([O-])c1ccc([C@H]2C[C@H]2[N+](=O)[O-])cc1,C9–H20,1.078,0.992,3.957,0.158

## C=CO[C@H](/C=C/C(=C)C)[C@H]1CO1

atom x y z Fx Fy Fz
C1 -1.316 -1.656 2.324 -1.489 -1.933 0.999
C2 -0.018 -1.898 2.147 -0.054 -0.136 0.061
O3 0.936 -1.058 1.669 -0.014 0.038 -0.007
C4 0.566 0.297 1.453 -0.008 0.008 0.015
C5 -0.129 0.534 0.146 0.008 -0.007 0.031
C6 -0.322 -0.410 -0.781 -0.019 0.005 -0.043
C7 -0.982 -0.190 -2.067 0.014 0.041 0.064
C8 -1.111 -1.211 -2.925 -0.010 -0.042 -0.046
C9 -1.496 1.181 -2.390 0.001 -0.008 -0.037
C10 1.860 1.071 1.575 0.018 0.007 -0.008
C11 2.697 1.363 0.417 0.000 0.010 0.013
O12 1.870 2.377 1.008 0.003 -0.017 0.003
H13 -1.790 -0.724 2.059 -0.071 -0.047 0.026
H14 -1.988 -2.522 2.774 1.614 2.075 -1.077
H15 0.423 -2.855 2.386 0.008 0.002 0.001
H16 -0.090 0.616 2.273 0.009 -0.004 -0.017
H17 -0.456 1.553 -0.015 -0.009 0.011 -0.011
H18 0.025 -1.417 -0.584 0.008 -0.009 0.001
H19 -0.736 -2.196 -2.678 -0.003 0.007 -0.003
H20 -1.589 -1.082 -3.886 0.002 -0.004 0.012
H21 -1.958 1.194 -3.375 0.010 0.009 0.020
H22 -2.238 1.503 -1.658 -0.003 -0.004 0.010
H23 -0.689 1.915 -2.377 0.000 -0.001 0.003
H24 2.332 0.996 2.548 -0.001 0.001 0.008
H25 2.375 1.031 -0.560 -0.001 0.003 -0.011
H26 3.760 1.509 0.560 -0.012 -0.004 -0.004

## O=[N+]([O-])c1ccc([C@H]2C[C@H]2[N+](=O)[O-])cc1

atom x y z Fx Fy Fz
O1 0.030 -1.194 4.445 0.022 0.012 0.021
N2 -0.596 -1.662 3.506 -0.043 -0.033 -0.017
O3 -1.485 -2.495 3.605 0.011 0.012 0.006
C4 -0.255 -1.191 2.158 0.031 0.017 -0.016
C5 0.768 -0.267 2.012 0.009 0.015 0.013
C6 1.084 0.170 0.734 -0.003 -0.007 0.044
C7 0.381 -0.303 -0.374 0.011 0.027 -0.032
C8 0.756 0.170 -1.737 -0.033 0.004 0.040
C9 -0.272 0.467 -2.783 -0.800 0.828 3.657
C10 0.489 1.596 -2.168 -0.009 -0.008 0.041
N11 -0.204 2.460 -1.209 0.010 -0.038 -0.022
O12 -1.271 2.085 -0.751 -0.019 0.004 0.007
O13 0.370 3.497 -0.909 0.011 0.037 0.013
C14 -0.642 -1.231 -0.193 -0.018 -0.017 -0.001
C15 -0.967 -1.685 1.078 -0.005 -0.006 -0.019
H16 1.290 0.096 2.883 -0.004 -0.008 -0.015
H17 1.873 0.898 0.598 -0.003 -0.002 -0.002
H18 1.711 -0.196 -2.093 0.005 -0.002 -0.010
H19 -1.306 0.398 -2.481 0.004 0.012 0.059
H20 -0.070 0.255 -3.731 0.823 -0.849 -3.776
H21 1.244 2.148 -2.700 -0.004 -0.002 -0.005
H22 -1.190 -1.598 -1.049 0.010 0.008 0.018
H23 -1.755 -2.403 1.241 -0.006 -0.002 0.001